# Enthalpies of isomers, calculated (gas phase, 298.15 K)

## C10H13N3O2S (±0.03 eV)

| isomer | enthalpy above the lowest of these (eV) |
| --- | --- |
| CN(C)c1cccc(S(=O)(=O)NCC#N)c1 | 0.754 |
| CCOc1cc(N(O)CN)cc2nscc12 | 1.665 |
| CN(C)c1ccc2nc(S(C)(=O)=O)[nH]c2c1 | 0.179 |
| CS(=O)(=O)[C@](N)(C#N)Cc1ccc(N)cc1 | 0.000 |
| CC(C)(C)[C@](O)(c1cocn1)c1nncs1 | 0.580 |
| CN(CO)c1ccsc1CCc1ncno1 | 1.232 |
| CN(CC#N)Cc1ccccc1S(N)(=O)=O | 0.372 |
| CC(C)COc1c[nH]nc1Oc1cncs1 | 1.565 |
| O=C(N[C@H]1C[C@H]2C[C@H](CO)[C@H]21)c1nncs1 | 1.493 |
| CC(=O)[C@H]1CCc2cnnc(S)c2[C@@]1(N)O | 0.214 |
| C#CN(C)[C@]1(C(N)=O)N[C@@]2(C=O)SCC[C@H]21 | 2.117 |
| COCN(C)c1sc2ccncc2c1NO | 2.137 |

## C3H8BNO2S (±0.016 eV)

| isomer | enthalpy above the lowest of these (eV) |
| --- | --- |
| CSCC(=N)B(O)O | 0.000 |
| C[S@](=O)CBC(N)=O | 3.437 |
| C[S@](=O)BCC(N)=O | 3.201 |

## C10H12O2 (±0.01 eV)

| isomer | enthalpy above the lowest of these (eV) |
| --- | --- |
| CO/C=C/[C@H](O)c1ccccc1 | 0.000 |
| CO/C=C\[C@H](O)c1ccccc1 | 0.094 |

## C8H8N2OS (±0.02 eV)

| isomer | enthalpy above the lowest of these (eV) |
| --- | --- |
| OCc1nc2ccc(S)cc2[nH]1 | 0.254 |
| NC(=O)CC(=S)c1ccncc1 | 0.520 |
| CSc1ccc2nc(O)[nH]c2c1 | 0.000 |
| CC#Cc1nccc([S@](C)=O)n1 | 3.066 |
| C[S@](=O)c1ncccc1CC#N | 1.705 |
| OCc1cc(-c2cccs2)[nH]n1 | 1.260 |
| COc1ccc2nc(S)[nH]c2c1 | 0.652 |
| NCc1cc(-c2cccs2)on1 | 2.077 |
| C=C(C#N)c1cnsc1OCC | 1.922 |
| CC#CNC(=O)Nc1cccs1 | 1.918 |
| COc1cc(-c2cccs2)[nH]n1 | 1.543 |
| OCc1ccc2nc(S)[nH]c2c1 | 0.339 |

## C14H27N2PS (±0.03 eV)

| isomer | enthalpy above the lowest of these (eV) |
| --- | --- |
| CS[C@H]1CC[C@H]2[C@@H](C1)C[C@@](NN)(P(C)C)[C@@H]1C[C@H]21 | 0.944 |
| CP(C)[C@H]1CC[C@H]2[C@@H](C1)NCC[C@H]2NC1CSC1 | 0.000 |

## C9H19N (±0.009 eV)

| isomer | enthalpy above the lowest of these (eV) |
| --- | --- |
| CC(C)(C)[C@@H]1C[C@H](CN)C1 | 0.000 |
| CC(C)(C)[C@@H]1C[C@@H](CN)C1 | 0.024 |

## C9H17NO2 (±0.02 eV)

| isomer | enthalpy above the lowest of these (eV) |
| --- | --- |
| CC(C)[C@@H]1CC[C@@H]([N+](=O)[O-])CC1 | 2.962 |
| COC[C@@H]1CC[C@@H](C(N)=O)CC1 | 0.531 |
| CC(=O)N[C@H]1CCC[C@@H](CO)C1 | 0.208 |
| COC(=O)[C@@H]1CC[C@@H](CN)CC1 | 0.475 |
| NC[C@@H]1CC[C@@H](CC(=O)O)CC1 | 0.000 |
| CO[C@@H]1CC[C@H](NC(C)=O)CC1 | 0.551 |
| CO[C@H]1CCC[C@@H](NC(C)=O)C1 | 0.492 |
| CN(C)[C@@H]1CC[C@@H](C(=O)O)CC1 | 0.549 |

## C9H12Si (±0.009 eV)

| isomer | enthalpy above the lowest of these (eV) |
| --- | --- |
| [SiH3]/C=C\Cc1ccccc1 | 0.077 |
| [SiH3]/C=C/Cc1ccccc1 | 0.000 |